Computed conformers (gas phase, atoms numbered as in the SMILES, hydrogens last, ±0.4 kJ/mol)

**CC(C)(C)COCOCB(O)O**

conformer: shape, energy above the lowest (kJ/mol)
1: C1-C2-C5-O6 -60°; C2-C5-O6-C7 -177°; C5-O6-C7-O8 68°; O6-C7-O8-C9 65°; C7-O8-C9-B10 -179°; hydrogen bond O11-H···O8 2.16 Å, 0.00
2: C1-C2-C5-O6 -61°; C2-C5-O6-C7 175°; C5-O6-C7-O8 180°; O6-C7-O8-C9 73°; C7-O8-C9-B10 -94°; hydrogen bond O12-H···O6 1.88 Å, 7.90
3: C1-C2-C5-O6 -59°; C2-C5-O6-C7 -178°; C5-O6-C7-O8 69°; O6-C7-O8-C9 64°; C7-O8-C9-B10 -179°; hydrogen bond O11-H···O8 2.15 Å, 9.95

**CC(=O)N/C(O)=C/C(=O)CC(F)(F)F**

1: C1-C2-N4-C5 180°; C2-N4-C5-O6 179°; N4-C5-O6-H19 180°; C5-C7-C8-O9 -1°; C7-C8-C10-C11 -76°; hydrogen bond O6-H···O9 1.56 Å, 0.00
2: C1-C2-N4-C5 -179°; C2-N4-C5-O6 -178°; N4-C5-O6-H19 -180°; C5-C7-C8-O9 1°; C7-C8-C10-C11 80°; hydrogen bond O6-H···O9 1.56 Å, 0.77
3: C1-C2-N4-C5 -178°; C2-N4-C5-O6 180°; N4-C5-O6-H19 180°; C5-C7-C8-O9 0°; C7-C8-C10-C11 -178°; hydrogen bond O6-H···O9 1.58 Å, 2.80
4: C1-C2-N4-C5 1°; C2-N4-C5-O6 0°; N4-C5-O6-H19 -180°; C5-C7-C8-O9 1°; C7-C8-C10-C11 69°; hydrogen bond O6-H···O9 1.50 Å, 6.37
5: C1-C2-N4-C5 -2°; C2-N4-C5-O6 1°; N4-C5-O6-H19 180°; C5-C7-C8-O9 -1°; C7-C8-C10-C11 -78°; hydrogen bond O6-H···O9 1.50 Å, 6.49

**CSCOC(=N)CCF**

1: C1-S2-C3-O4 -72°; S2-C3-O4-C5 -81°; C3-O4-C5-N6 -6°; O4-C5-C7-C8 -62°; C5-C7-C8-F9 -63°, 0.00
2: C1-S2-C3-O4 -70°; S2-C3-O4-C5 -179°; C3-O4-C5-N6 3°; O4-C5-C7-C8 -165°; C5-C7-C8-F9 -67°, 0.91
3: C1-S2-C3-O4 -70°; S2-C3-O4-C5 -180°; C3-O4-C5-N6 1°; O4-C5-C7-C8 -63°; C5-C7-C8-F9 -179°, 2.04
4: C1-S2-C3-O4 95°; S2-C3-O4-C5 -90°; C3-O4-C5-N6 -1°; O4-C5-C7-C8 -63°; C5-C7-C8-F9 -178°, 2.31
5: C1-S2-C3-O4 -71°; S2-C3-O4-C5 -178°; C3-O4-C5-N6 0°; O4-C5-C7-C8 63°; C5-C7-C8-F9 178°, 2.66

19
CSCOC(=N)CCF conformer 1, 0.00 kJ/mol
C -1.7644 -2.3187 -0.3763
S -1.4529 -1.1192 -1.6848
C 0.3303 -1.0430 -1.5569
O 0.7872 -0.3702 -0.3826
C 0.7957 0.9820 -0.4397
N 0.5229 1.5992 -1.5101
C 1.1746 1.5532 0.8978
C 0.1940 1.1790 1.9862
F -1.0512 1.7127 1.6941
H -2.8394 -2.4747 -0.3363
H -1.4281 -1.9346 0.5836
H -1.2751 -3.2660 -0.5936
H 0.6944 -0.5348 -2.4450
H 0.7394 -2.0466 -1.4833
H 0.5775 2.5997 -1.3603
H 2.1542 1.1621 1.1797
H 1.2460 2.6366 0.8214
H 0.5105 1.5845 2.9458
H 0.0845 0.0988 2.0602

19
CSCOC(=N)CCF conformer 2, 0.91 kJ/mol
C 1.7142 0.5287 3.0195
S 2.7986 0.1251 1.6395
C 1.7460 0.6383 0.3002
O 0.6373 -0.2614 0.1902
C -0.2303 0.0221 -0.8048
N -0.0224 0.9853 -1.6009
C -1.3796 -0.9491 -0.7614
C -2.2292 -0.9667 -2.0054
F -2.9149 0.2366 -2.1365
H 0.8070 -0.0675 2.9788
H 2.2579 0.2936 3.9309
H 1.4696 1.5887 3.0138
H 2.3333 0.6206 -0.6155
H 1.3727 1.6492 0.4563
H -0.7880 1.0755 -2.2592
H -2.0006 -0.7150 0.1045
H -0.9738 -1.9480 -0.5947
H -2.9722 -1.7596 -1.9523
H -1.6253 -1.0965 -2.9031

19
CSCOC(=N)CCF conformer 3, 2.04 kJ/mol
C -2.4523 2.0974 0.6429
S -2.1967 0.7396 1.7990
C -0.4398 0.5417 1.6038
O -0.1626 -0.0054 0.3074
C 1.1432 -0.2068 0.0349
N 2.0404 0.0681 0.8889
C 1.3046 -0.7892 -1.3407
C 0.6509 -2.1539 -1.4358
F 0.8494 -2.6547 -2.7132
H -2.1706 1.7986 -0.3629
H -3.5124 2.3364 0.6614
H -1.8834 2.9724 0.9499
H -0.0867 -0.1380 2.3766
H 0.0805 1.4921 1.7083
H 2.9563 -0.1518 0.5140
H 2.3632 -0.8747 -1.5765
H 0.8382 -0.1250 -2.0681
H -0.4199 -2.0917 -1.2583
H 1.0975 -2.8553 -0.7316

19
CSCOC(=N)CCF conformer 4, 2.31 kJ/mol
C 1.1853 -0.4169 2.6811
S 2.1259 -0.9573 1.2391
C 0.8748 -1.7330 0.2168
O 0.3035 -0.8829 -0.7829
C -0.7880 -0.1688 -0.4445
N -1.3051 -0.2461 0.7112
C -1.2281 0.6769 -1.6053
C -0.1676 1.6990 -1.9662
F -0.6376 2.4756 -3.0141
H 1.9259 -0.1238 3.4221
H 0.5384 0.4201 2.4458
H 0.5921 -1.2378 3.0742
H 1.3806 -2.5093 -0.3482
H 0.0902 -2.1533 0.8407
H -2.1224 0.3508 0.7644
H -2.1537 1.1893 -1.3519
H -1.4089 0.0361 -2.4681
H 0.0415 2.3633 -1.1282
H 0.7532 1.2182 -2.2860

**CC[C@@H]1C=C[C@H](CCO)C=C1**

1: C1-C2-C3-C4 64°; C5-C6-C7-C8 -64°; C6-C7-C8-O9 -74°; C7-C8-O9-H25 63°, 0.00
2: C1-C2-C3-C4 -173°; C5-C6-C7-C8 -62°; C6-C7-C8-O9 -74°; C7-C8-O9-H25 58°, 0.88
3: C1-C2-C3-C4 63°; C5-C6-C7-C8 61°; C6-C7-C8-O9 58°; C7-C8-O9-H25 178°, 4.43
4: C1-C2-C3-C4 63°; C5-C6-C7-C8 -63°; C6-C7-C8-O9 -180°; C7-C8-O9-H25 -180°, 4.47
5: C1-C2-C3-C4 63°; C5-C6-C7-C8 172°; C6-C7-C8-O9 -57°; C7-C8-O9-H25 -64°, 5.46